**Reaction enthalpies from bond strengths, calculated (gas phase, 298.15 K, bond dissociation enthalpies in kJ/mol, ±2 kJ/mol)**

N#CCC(=O)CS + ClCl (chlorine) → N#CCC(=O)Cl + SCCl: ΔH -91.6 kJ/mol
  broken: C-C in N#CCC(=O)CS 332.1, Cl-Cl in ClCl (chlorine) 242.0
  formed: C-Cl in N#CCC(=O)Cl 347.7, C-Cl in SCCl 318.0

N#Cc1ccc(CC(=O)CBr)cc1 + [H][H] (hydrogen) → Br (hydrogen bromide) + CC(=O)Cc1ccc(C#N)cc1: ΔH -69.0 kJ/mol
  broken: Br-C in N#Cc1ccc(CC(=O)CBr)cc1 263.4, H-H in [H][H] (hydrogen) 435.4
  formed: Br-H in Br (hydrogen bromide) 364.7, C-H in CC(=O)Cc1ccc(C#N)cc1 403.1